Geometry and vibrations (calculated, isolated molecules, Å, at the energy minimum)

NCc1ccon1, C4H6N2O:

Harmonic vibrations (cm^-1): 62, 171, 253, 320, 443, 608, 642, 720, 795, 859, 888, 908, 934, 987, 1000, 1067, 1088, 1154, 1184, 1296, 1312, 1417, 1469, 1502, 1512, 1614, 1663, 3029, 3082, 3271, 3296, 3508, 3596
Zero-point energy: 273 kJ/mol
Entropy at 298.15 K (vibrations below 60 cm^-1 counted as 60): 333.8 J/(mol K)
Rotational constants (GHz): 7.311, 1.934, 1.629

13
C4H6N2O
C 0.2514 -0.0958 0.3880
H -1.8164 0.9157 2.6764
N 0.5219 -0.8762 1.4028
C -0.7905 0.8240 0.6954
N 0.0730 -0.2663 -2.0154
H 1.6515 -1.1178 -0.8065
H -0.4666 -1.1217 -1.9967
H 1.6510 0.6313 -1.0163
O -0.3354 -0.4821 2.4271
H -1.2273 1.5621 0.0497
C 1.0069 -0.2395 -0.8914
H 0.5808 -0.2579 -2.8892
C -1.1005 0.5243 1.9760

O=C(Oc1ccsn1)[C@H]1CCC[C@H]2CCOC[C@H]2SC1, C14H19NO3S2:

Harmonic vibrations (cm^-1): 17, 27, 40, 49, 90, 110, 120, 124, 151, 172, 203, 224, 246, 281, 297, 316, 350, 370, 395, 411, 424, 439, 466, 481, 487, 552, 612, 628, 668, 685, 691, 740, 747, 763, 772, 813, 834, 840, 849, 861, 874, 896, 897, 916, 942, 956, 976, 984, 1009, 1021, 1048, 1063, 1067, 1094, 1111, 1119, 1128, 1139, 1170, 1182, 1194, 1218, 1232, 1250, 1260, 1265, 1282, 1291, 1299, 1306, 1324, 1340, 1346, 1357, 1374, 1384, 1391, 1394, 1396, 1405, 1413, 1424, 1438, 1477, 1479, 1487, 1492, 1492, 1499, 1510, 1557, 1817, 2960, 2976, 2984, 3014, 3026, 3030, 3044, 3047, 3060, 3072, 3074, 3080, 3088, 3100, 3104, 3110, 3114, 3246, 3269
Zero-point energy: 842 kJ/mol
Entropy at 298.15 K (vibrations below 60 cm^-1 counted as 60): 580.5 J/(mol K)
Rotational constants (GHz): 0.741, 0.115, 0.108

39
C14H19NO3S2
C 1.9010 2.6763 0.1350
S -0.0243 1.3910 -1.3811
H -5.0710 -1.3716 0.8602
H 1.6897 -2.8305 -0.8492
H 3.1078 -1.3489 -1.7787
H 3.2986 0.3371 -0.1126
H 4.3470 2.6491 -0.6885
H 1.0817 0.7825 0.6340
C 2.1743 -0.8607 -1.4875
H 3.9688 3.3670 -2.2650
C 3.2191 1.3530 -1.9954
H -0.5253 -2.7743 -0.4577
H -1.6484 1.2093 0.3875
S -5.1465 -1.4025 4.4205
H 4.1106 0.8514 -2.3782
C 2.5626 0.4987 -0.9116
H -6.9036 -1.7789 2.7497
H -0.2333 -0.5914 1.1098
C 1.4153 1.2893 -0.2710
N -3.6392 -1.0634 3.8628
H -2.0915 0.3710 -1.0985
H 2.5219 1.4655 -2.8302
C -2.1324 -1.3990 0.7991
C -4.9144 -1.3286 1.9231
H 1.0788 3.2725 0.5237
C 3.5825 2.7296 -1.4730
O -2.5060 -0.7102 1.9207
C -0.8610 -0.7978 0.2411
H 1.6106 -0.7025 -2.4092
H 2.6637 2.5651 0.9200
C 1.3864 -1.8170 -0.5840
H 1.6855 -1.6870 0.4613
C -3.6733 -1.0596 2.5562
C -1.2781 0.5435 -0.3906
C -0.1481 -1.7796 -0.6919
H -0.4374 -1.5802 -1.7256
O 2.4433 3.3924 -0.9513
C -5.8603 -1.5464 2.8835
O -2.7548 -2.3143 0.3428

O=C(Oc1ccsn1)[C@H]1CCC[C@@H]2CCOC[C@@H]2SC1, C14H19NO3S2:

Harmonic vibrations (cm^-1): 16, 18, 37, 51, 85, 101, 131, 138, 180, 208, 223, 250, 286, 291, 316, 322, 341, 361, 391, 402, 430, 461, 479, 483, 532, 546, 606, 624, 654, 678, 695, 708, 748, 771, 780, 794, 839, 844, 850, 859, 868, 886, 898, 908, 925, 956, 972, 992, 999, 1023, 1042, 1048, 1068, 1091, 1094, 1121, 1140, 1144, 1159, 1172, 1194, 1211, 1219, 1234, 1243, 1251, 1280, 1284, 1297, 1321, 1326, 1339, 1348, 1355, 1358, 1374, 1392, 1398, 1402, 1408, 1425, 1426, 1439, 1468, 1484, 1489, 1493, 1501, 1513, 1523, 1559, 1819, 2987, 2990, 3019, 3023, 3032, 3034, 3040, 3047, 3053, 3065, 3084, 3094, 3102, 3106, 3111, 3123, 3160, 3245, 3265
Zero-point energy: 843 kJ/mol
Entropy at 298.15 K (vibrations below 60 cm^-1 counted as 60): 573.0 J/(mol K)
Rotational constants (GHz): 0.860, 0.117, 0.110

39
C14H19NO3S2
H -0.0390 1.7639 -1.4250
S 1.3894 0.0657 -0.6359
C -1.5781 -0.2178 -2.1470
H 0.6900 -1.7913 1.7210
H -0.8814 -0.8371 -7.2250
C 0.9436 -0.7977 2.0976
H -1.8380 -1.5604 2.2160
N -2.4861 1.3883 -5.0142
H 2.7497 -0.8209 0.9668
C -0.3637 -0.0273 2.3675
C -1.2569 -0.2548 -6.4002
H 1.5024 1.0699 4.0882
H -0.5491 -0.0298 3.4442
C -1.5323 -0.9392 0.2152
C 1.7479 -0.9658 3.3960
S -2.4012 0.9875 -6.6056
O -1.5545 0.8509 -3.0032
H 2.5791 -1.6548 3.2325
H -2.4309 -1.4893 -0.0644
H -2.2429 0.9539 -0.5427
H -2.4580 0.0398 1.8932
C 2.3121 0.3657 3.8581
H 1.6982 1.9075 1.8029
O 3.1660 0.9257 2.8750
C 2.4860 1.1575 1.6553
H -0.2561 1.0242 2.1090
H -0.2500 -1.0662 -4.6448
H -0.6983 -1.6116 0.0109
C -1.6763 0.6073 -4.3495
C -1.4150 0.2578 -0.7179
H -0.1252 1.6722 0.3143
C 1.9050 -0.1368 1.0934
H 3.2186 1.5651 0.9637
H 1.1114 -1.3902 4.1753
C -0.9368 -0.3600 -5.0773
C -1.6087 -0.6224 1.7037
C -0.1157 1.0725 -0.5890
H 2.9209 0.2466 4.7514
O -1.7262 -1.3485 -2.5092

C=CCc1cccc(Br)c1, C9H9Br:

Harmonic vibrations (cm^-1): 29, 93, 121, 171, 200, 260, 314, 372, 433, 452, 526, 561, 644, 681, 716, 796, 849, 902, 919, 937, 941, 958, 992, 1016, 1023, 1079, 1096, 1116, 1184, 1204, 1233, 1313, 1325, 1333, 1366, 1452, 1459, 1485, 1513, 1618, 1645, 1691, 3029, 3066, 3146, 3157, 3179, 3193, 3198, 3216, 3242
Zero-point energy: 397 kJ/mol
Entropy at 298.15 K (vibrations below 60 cm^-1 counted as 60): 410.7 J/(mol K)
Rotational constants (GHz): 1.805, 0.485, 0.420

19
C9H9Br
H -3.5491 1.0619 -0.1098
C -0.3652 0.8083 1.0505
Br -2.6182 1.4257 2.6616
H 2.2557 0.8749 0.6264
C -0.4414 0.4026 -1.3156
H 1.6730 -3.1913 0.4825
H 0.1867 0.8891 1.9768
H 0.2387 -2.0363 0.3232
H 2.2036 0.5694 -1.0911
C 2.1582 -1.1834 0.1084
C -2.4814 0.9032 -0.1262
H 3.2237 -1.3846 0.1104
C 1.3093 -2.1883 0.3149
C -1.8172 0.5995 -1.3096
C 0.2973 0.5058 -0.1383
C 1.7783 0.2533 -0.1352
H 0.0663 0.1660 -2.2414
H -2.3790 0.5203 -2.2294
C -1.7391 1.0038 1.0420

CP(C)[P@H]Cc1ccc(C#N)cc1, C10H13NP2:

Harmonic vibrations (cm^-1): 37, 57, 63, 95, 110, 149, 156, 193, 213, 222, 227, 268, 302, 337, 408, 410, 446, 481, 548, 558, 636, 656, 684, 708, 723, 728, 751, 765, 834, 839, 852, 859, 887, 918, 948, 973, 975, 988, 1040, 1122, 1165, 1198, 1219, 1225, 1256, 1315, 1320, 1331, 1348, 1444, 1463, 1464, 1467, 1478, 1478, 1546, 1609, 1657, 2279, 2372, 3027, 3031, 3053, 3108, 3111, 3115, 3134, 3135, 3179, 3192, 3208, 3210
Zero-point energy: 534 kJ/mol
Entropy at 298.15 K (vibrations below 60 cm^-1 counted as 60): 504.6 J/(mol K)
Rotational constants (GHz): 1.202, 0.346, 0.304

26
C10H13NP2
H 1.0563 -1.2706 -3.2494
C 1.2944 -0.8383 0.1175
H 0.6474 -2.4651 -1.1270
H -3.2440 1.7279 2.4901
C 1.7984 0.4635 0.1209
H -3.5472 0.0179 2.1357
H -2.6964 0.4862 3.6203
H -1.3662 -1.8926 0.6994
C 2.0214 1.1438 -1.0678
P -1.2021 0.6915 1.7118
H -2.1740 1.8566 -0.1731
H 1.2288 -2.6000 1.3361
H 2.4045 2.1538 -1.0588
C 1.2570 -0.7888 -2.3036
C 1.9697 1.2195 -3.5163
H -2.5574 0.1251 -0.2662
C -2.8343 0.7210 2.5667
P -0.8090 -1.4596 1.9283
H 1.5593 -1.1190 2.2225
N 2.1466 1.7863 -4.5109
H -0.9415 0.7126 -0.7136
C 1.0349 -1.4547 -1.1096
H 2.0050 0.9525 1.0626
C 0.9805 -1.5398 1.4002
C 1.7462 0.5200 -2.2849
C -1.7782 0.8503 -0.0309

COCC(=O)Nc1cccc(C(F)(F)F)c1, C10H10F3NO2:

Harmonic vibrations (cm^-1): 4, 29, 54, 66, 74, 111, 130, 158, 222, 226, 253, 280, 323, 330, 365, 430, 461, 480, 530, 540, 589, 592, 650, 661, 665, 712, 714, 792, 816, 893, 896, 939, 998, 1009, 1016, 1025, 1038, 1096, 1122, 1163, 1177, 1190, 1191, 1211, 1235, 1254, 1259, 1272, 1342, 1351, 1367, 1397, 1464, 1480, 1501, 1502, 1520, 1536, 1595, 1648, 1668, 1762, 3010, 3016, 3058, 3074, 3153, 3189, 3198, 3221, 3254, 3592
Zero-point energy: 509 kJ/mol
Entropy at 298.15 K (vibrations below 60 cm^-1 counted as 60): 521.6 J/(mol K)
Rotational constants (GHz): 0.958, 0.238, 0.197

26
C10H10F3NO2
H 2.7103 1.7801 -3.9600
C -3.5839 -1.6897 0.9536
C -2.1560 -1.3995 1.3071
H 1.4818 -0.5099 2.2301
H -1.7750 -0.3994 -0.5485
H 3.3237 0.9689 -1.7607
C -1.6519 -1.7932 2.5412
C -0.0533 -0.3703 0.7411
H 2.7832 2.4973 -1.0486
H -2.2704 -2.3473 3.2305
H 1.0292 2.3135 -4.1839
N 0.6856 0.3393 -0.2144
H 0.0664 -1.7682 3.8151
F -4.0381 -2.7883 1.5630
C 0.4657 -0.7594 1.9775
F -4.3955 -0.6831 1.3113
H 2.1594 3.3121 -3.2429
O 1.4351 1.5959 -2.3388
H 0.2207 0.5766 -1.0771
C 2.4529 1.5054 -1.3718
C -0.3416 -1.4665 2.8613
F -3.7491 -1.8660 -0.3631
C 1.8647 2.2898 -3.4919
C -1.3695 -0.6936 0.4102
C 1.9747 0.7617 -0.1386
O 2.7309 0.5938 0.7983